**Calculated deprotonation enthalpies of C#Cc1c(CN)cnnc1CC=C (gas phase, 298.15 K, ±0.6 kcal/mol)**

{"ion_formed": "[C-]#Cc1c(CN)cnnc1CC=C", "atom": "C", "deprotonation_enthalpy_kcal_per_mol": 352.7}
{"ion_formed": "C#Cc1c(C[NH-])cnnc1CC=C", "atom": "N", "deprotonation_enthalpy_kcal_per_mol": 375.8}